# Calculated reaction enthalpies from bond strengths (gas phase, 298.15 K, bond dissociation enthalpies in kJ/mol, ±2 kJ/mol)

CCCC1CCC1 + CCl -> C + CCCC1CCC1Cl; broken H-C in CCCC1CCC1 419.8, C-Cl in CCl 349.7; formed H-C in C 438.0, C-Cl in CCCC1CCC1Cl 368.8; ΔH 769.5 - 806.8 = -37.3 kJ/mol